Heats of reaction, calculated (gas phase, 298.15 K, ±3 kJ/mol)

{"reaction": "COC(=O)c1ccnc(C#N)n1 + ClCl -> COC(=O)c1cc(Cl)nc(C#N)n1 + Cl", "delta_h_kj_per_mol": -121.7, "gibbs_energy_of_reaction_kj_per_mol": -119.5, "log10_k": 20.9}
{"reaction": "COC(=O)c1ccnc(C#N)n1 + O[N+](=O)[O-] -> COC(=O)c1cc([N+](=O)[O-])nc(C#N)n1 + O", "delta_h_kj_per_mol": -96.2, "gibbs_energy_of_reaction_kj_per_mol": -90.5, "log10_k": 15.9}
{"reaction": "COC(=O)c1ccnc(C#N)n1 + O -> CO + N#Cc1nccc(C(=O)O)n1", "delta_h_kj_per_mol": 15.6, "gibbs_energy_of_reaction_kj_per_mol": 11.6, "log10_k": -2.0}
{"reaction": "COC(=O)c1ccnc(C#N)n1 + ClCl -> N#Cc1nccc(C(=O)OCCl)n1 + Cl", "delta_h_kj_per_mol": -113.0, "gibbs_energy_of_reaction_kj_per_mol": -109.4, "log10_k": 19.2}
{"reaction": "CC(C)c1cc(CO)ccn1 + ClCl -> CC(CCl)c1cc(CO)ccn1 + Cl", "delta_h_kj_per_mol": -121.8, "gibbs_energy_of_reaction_kj_per_mol": -119.5, "log10_k": 20.9}
{"reaction": "CC(C)c1cc(CO)ccn1 + O[N+](=O)[O-] -> CC(C)c1cc(CO)c([N+](=O)[O-])cn1 + O", "delta_h_kj_per_mol": -119.5, "gibbs_energy_of_reaction_kj_per_mol": -110.3, "log10_k": 19.3}
{"reaction": "CC(C)c1cc(CO)ccn1 + ClCl -> CC(C)c1nccc(CO)c1Cl + Cl", "delta_h_kj_per_mol": -120.7, "gibbs_energy_of_reaction_kj_per_mol": -117.1, "log10_k": 20.5}
{"reaction": "CC(C)c1cc(CO)ccn1 + O[N+](=O)[O-] -> CC(C)c1nccc(CO)c1[N+](=O)[O-] + O", "delta_h_kj_per_mol": -112.1, "gibbs_energy_of_reaction_kj_per_mol": -102.5, "log10_k": 18.0}
{"reaction": "COP(=O)(OC)OC(C)CC(C)=O + ClCl -> COP(=O)(OC)OC(C)CC(=O)CCl + Cl", "delta_h_kj_per_mol": -101.2, "gibbs_energy_of_reaction_kj_per_mol": -100.5, "log10_k": 17.6}
{"reaction": "COP(=O)(OC)OC(C)CC(C)=O + NO -> COP(=O)(OC)OC(C)CC(C)=NO + O", "delta_h_kj_per_mol": -45.9, "gibbs_energy_of_reaction_kj_per_mol": -37.9, "log10_k": 6.6}
{"reaction": "COP(=O)(OC)OC(C)CC(C)=O + C#N -> COP(=O)(OC)OC(C)CC(C)(O)C#N", "delta_h_kj_per_mol": -48.4, "gibbs_energy_of_reaction_kj_per_mol": 1.6, "log10_k": -0.3}
{"reaction": "COP(=O)(OC)OC(C)CC(C)=O + ClCl -> COP(=O)(OC)OC(C)(Cl)CC(C)=O + Cl", "delta_h_kj_per_mol": -129.4, "gibbs_energy_of_reaction_kj_per_mol": -123.6, "log10_k": 21.7}
{"reaction": "CC(=O)OCOc1ccccc1 + O[N+](=O)[O-] -> CC(=O)OCOc1ccc([N+](=O)[O-])cc1 + O", "delta_h_kj_per_mol": -130.3, "gibbs_energy_of_reaction_kj_per_mol": -123.8, "log10_k": 21.7}
{"reaction": "CC(=O)OCOc1ccccc1 + O[N+](=O)[O-] -> CC(=O)OCOc1ccccc1[N+](=O)[O-] + O", "delta_h_kj_per_mol": -101.1, "gibbs_energy_of_reaction_kj_per_mol": -95.2, "log10_k": 16.7}
{"reaction": "CC(=O)OCOc1ccccc1 + ClCl -> O=C(CCl)OCOc1ccccc1 + Cl", "delta_h_kj_per_mol": -94.9, "gibbs_energy_of_reaction_kj_per_mol": -91.1, "log10_k": 16.0}
{"reaction": "CC(=O)OCOc1ccccc1 + ClCl -> CC(=O)OCOc1ccccc1Cl + Cl", "delta_h_kj_per_mol": -112.5, "gibbs_energy_of_reaction_kj_per_mol": -108.9, "log10_k": 19.1}
{"reaction": "C#CCC(Cl)Cl + ClCl -> C#CCC(Cl)(Cl)Cl + Cl", "delta_h_kj_per_mol": -97.1, "gibbs_energy_of_reaction_kj_per_mol": -93.4, "log10_k": 16.4}
{"reaction": "C#CCC(Cl)Cl + C -> C#C + CCC(Cl)Cl", "delta_h_kj_per_mol": 19.2, "gibbs_energy_of_reaction_kj_per_mol": 19.6, "log10_k": -3.4}
{"reaction": "C#CCC(Cl)Cl + ClCl -> C#CC(Cl)C(Cl)Cl + Cl", "delta_h_kj_per_mol": -98.3, "gibbs_energy_of_reaction_kj_per_mol": -95.7, "log10_k": 16.8}
{"reaction": "C#CCC(Cl)Cl + O -> C#CCC(O)Cl + Cl", "delta_h_kj_per_mol": -9.5, "gibbs_energy_of_reaction_kj_per_mol": -6.3, "log10_k": 1.1}
{"reaction": "COc1nncn1C#CO + ClCl -> OC#Cn1cnnc1OCCl + Cl", "delta_h_kj_per_mol": -116.1, "gibbs_energy_of_reaction_kj_per_mol": -112.9, "log10_k": 19.8}
{"reaction": "COc1nncn1C#CO + ClCl -> COc1nnc(Cl)n1C#CO + Cl", "delta_h_kj_per_mol": -108.5, "gibbs_energy_of_reaction_kj_per_mol": -106.2, "log10_k": 18.6}
{"reaction": "COc1nncn1C#CO + O[N+](=O)[O-] -> COc1nnc([N+](=O)[O-])n1C#CO + O", "delta_h_kj_per_mol": -79.3, "gibbs_energy_of_reaction_kj_per_mol": -74.0, "log10_k": 13.0}
{"reaction": "COc1nncn1C#CO + [H][H] -> COc1nncn1C=CO", "delta_h_kj_per_mol": -251.1, "gibbs_energy_of_reaction_kj_per_mol": -208.6, "log10_k": 36.5}